Computed conformers (gas phase, atoms numbered as in the SMILES, hydrogens last, ±0.1 kcal/mol):

**C=C[C@@H](Cl)[C@@H]1SCC[C@@H]1C(=O)Nc1cccn1/C=N/O**

conformer: shape | energy above the lowest (kcal/mol)
- 1: C1-C2-C3-Cl4 124°; C2-C3-C5-S6 178°; C8-C9-C10-O11 94°; C9-C10-N12-C13 -179°; C10-N12-C13-C14 -4°; hydrogen bond N12-H···N19 1.92 Å | 0.00
- 2: C1-C2-C3-Cl4 -5°; C2-C3-C5-S6 -58°; C8-C9-C10-O11 -176°; C9-C10-N12-C13 -179°; C10-N12-C13-C14 -4°; hydrogen bond N12-H···N19 1.99 Å | 2.31
- 3: C1-C2-C3-Cl4 -26°; C2-C3-C5-S6 -179°; C8-C9-C10-O11 -16°; C9-C10-N12-C13 168°; C10-N12-C13-C14 13°; hydrogen bond N12-H···N19 1.98 Å | 3.67
- 4: C1-C2-C3-Cl4 19°; C2-C3-C5-S6 62°; C8-C9-C10-O11 -38°; C9-C10-N12-C13 174°; C10-N12-C13-C14 -117° | 4.37
- 5: C1-C2-C3-Cl4 -10°; C2-C3-C5-S6 175°; C8-C9-C10-O11 101°; C9-C10-N12-C13 178°; C10-N12-C13-C14 1° | 5.24

**C=C[C@@H](Cl)[C@@H]1SCC[C@H]1C(=O)Nc1cccn1/C=N/O**

- 1: C1-C2-C3-Cl4 -5°; C2-C3-C5-S6 -60°; C8-C9-C10-O11 28°; C9-C10-N12-C13 -174°; C10-N12-C13-C14 -16°; hydrogen bond N12-H···N19 1.94 Å | 0.00
- 2: C1-C2-C3-Cl4 -1°; C2-C3-C5-S6 68°; C8-C9-C10-O11 53°; C9-C10-N12-C13 -174°; C10-N12-C13-C14 -13°; hydrogen bond N12-H···N19 1.97 Å | 0.73
- 3: C1-C2-C3-Cl4 -3°; C2-C3-C5-S6 68°; C8-C9-C10-O11 81°; C9-C10-N12-C13 176°; C10-N12-C13-C14 1°; hydrogen bond N12-H···N19 1.99 Å | 1.91
- 4: C1-C2-C3-Cl4 126°; C2-C3-C5-S6 72°; C8-C9-C10-O11 99°; C9-C10-N12-C13 176°; C10-N12-C13-C14 3°; hydrogen bond N12-H···N19 1.99 Å | 2.84

**CP(C)Oc1cccc2c1[C@@H](C(F)(F)F)[C@@H]([N+](=O)[O-])CC2**

- 1: C1-P2-O4-C5 156°; P2-O4-C5-C6 30°; C10-C11-C12-F13 49°; C11-C16-N17-O18 128° | 0.00
- 2: C1-P2-O4-C5 92°; P2-O4-C5-C6 7°; C10-C11-C12-F13 -71°; C11-C16-N17-O18 -54° | 0.18
- 3: C1-P2-O4-C5 158°; P2-O4-C5-C6 27°; C10-C11-C12-F13 122°; C11-C16-N17-O18 -38° | 1.40